## Conformers of CC(=O)N[C@@H]1CC[C@@H]1F, calculated (isolated molecules, atoms numbered as in the SMILES, hydrogens last, ±0.4 kJ/mol)

conformer: shape | energy above the lowest (kJ/mol)
1: C1-C2-N4-C5 178°; C2-N4-C5-C6 -113° | 0.00
2: C1-C2-N4-C5 -176°; C2-N4-C5-C6 -77° | 0.33
3: C1-C2-N4-C5 -173°; C2-N4-C5-C6 -79° | 0.38
4: C1-C2-N4-C5 -7°; C2-N4-C5-C6 -95° | 12.82